## Geometry (computed, isolated molecules, Å, at the energy minimum)

### C#Cc1c(C(=O)Nc2ccc3nc[nH]c3c2)ccn1C(F)(F)F, C15H9F3N4O

Rotational constants (GHz): 0.842, 0.102, 0.093

32
C#Cc1c(C(=O)Nc2ccc3nc[nH]c3c2)ccn1C(F)(F)F C15H9F3N4O
C 0.704 1.945 -0.903
C 0.017 -1.332 0.838
N 0.003 -0.127 0.112
C 1.133 -1.793 1.523
C 0.974 -3.008 2.187
C -1.709 1.643 -1.662
H -2.036 -1.659 0.282
H 2.666 2.969 -0.764
F -0.600 5.321 -3.458
F -1.567 3.485 -4.028
H -3.700 0.560 -1.791
H 1.461 4.822 -2.356
C -1.194 -2.062 0.830
C -1.155 4.211 -2.995
F -2.229 4.542 -2.287
N 1.847 -3.752 2.948
H 2.052 -1.232 1.526
O 2.136 0.634 0.413
C -0.216 -3.749 2.190
C 1.663 2.963 -1.150
H -0.870 0.089 -0.340
H 1.635 -5.617 3.971
C 1.020 0.759 -0.065
H -2.254 -3.814 1.482
N -0.212 3.503 -2.206
C 1.165 -4.867 3.357
H 2.800 -3.524 3.162
C -2.766 1.062 -1.726
N -0.067 -4.911 2.932
C -1.325 -3.263 1.496
C 1.083 3.905 -1.947
C -0.459 2.297 -1.569

### C#Cc1c(C(C)(C)C)ccc2ccncc12, C15H15N

Rotational constants (GHz): 1.039, 0.399, 0.308

31
C#Cc1c(C(C)(C)C)ccc2ccncc12 C15H15N
C -1.097 -4.068 -1.751
C 1.520 -0.680 0.439
H 2.182 1.232 2.325
H -1.397 1.938 1.511
C 1.424 -1.971 -0.010
C 0.477 0.270 0.290
H 2.852 1.723 0.759
H 1.343 2.501 -1.078
H 2.434 -0.381 0.926
C -2.818 1.344 -0.780
N -2.133 -3.203 -1.920
H -3.684 1.930 -0.966
C -0.812 -1.500 -0.820
H -0.396 2.673 -0.828
C -1.982 -1.978 -1.470
C -0.690 -0.154 -0.344
H 0.727 3.712 0.051
H -0.284 1.311 2.730
H 0.873 -4.453 -1.030
H 2.247 -2.659 0.127
C 2.040 1.888 1.467
H -1.257 -5.066 -2.134
C 0.667 1.696 0.819
C -0.383 2.005 1.894
H -0.227 3.017 2.272
C 0.079 -3.728 -1.141
H 2.114 2.916 1.821
H -2.816 -1.303 -1.613
C 0.571 2.703 -0.335
C -1.821 0.698 -0.558
C 0.249 -2.412 -0.653

### C#Cc1c(C(C)C)cc(C=O)c2ncncc12, C14H12N2O

Rotational constants (GHz): 0.597, 0.447, 0.271

29
C#Cc1c(C(C)C)cc(C=O)c2ncncc12 C14H12N2O
C -0.205 -0.867 -3.508
H 1.669 1.354 -2.949
H -1.675 -3.717 0.531
H -2.842 -0.983 1.435
H -0.913 -2.691 1.742
H -3.194 -0.359 -0.178
C 2.820 3.109 -0.469
N 2.233 2.636 0.602
C 1.359 1.610 0.413
C 1.108 1.094 -0.873
O 0.346 1.079 3.870
H -1.516 -1.921 -1.151
H -0.695 -0.401 2.188
C 0.910 1.548 2.905
H 3.515 3.925 -0.326
C 0.187 0.019 -1.055
H 1.623 2.375 3.000
C -0.197 0.008 1.318
H -3.557 -2.041 0.222
H -0.359 -1.219 -4.499
C 0.682 1.042 1.526
C -0.468 -0.527 0.039
C -2.844 -1.231 0.373
C -0.976 -2.893 0.673
C 1.815 1.704 -1.935
C -1.454 -1.661 -0.094
H 0.007 -3.215 0.330
C -0.038 -0.473 -2.379
N 2.659 2.695 -1.752

### C#Cc1c(C(F)F)cn([C@H](O)c2cccc3ccccc23)c1CN, C19H16F2N2O

Rotational constants (GHz): 0.389, 0.170, 0.147

40
C#Cc1c(C(F)F)cn([C@H](O)c2cccc3ccccc23)c1CN C19H16F2N2O
C 1.277 -2.787 0.113
C 1.799 -1.761 -0.733
H -1.806 4.547 0.569
H -0.441 -0.648 1.965
C 3.120 -1.642 -1.237
C -0.549 3.181 2.487
O -2.319 -1.095 -1.606
C -1.791 3.481 0.385
H 1.798 0.450 -2.227
H 5.233 -1.458 -2.043
C -0.048 -2.504 0.312
C 1.989 -3.954 0.676
H 0.257 -0.681 -3.650
C -1.149 2.637 1.324
H 0.509 2.798 4.296
H -0.583 4.253 2.630
C 0.761 -0.888 -1.001
H -2.264 -1.313 0.380
C -2.395 2.952 -0.721
C -1.708 -0.784 -0.395
C 0.054 2.373 3.412
H -0.222 0.873 -3.620
C 0.078 0.978 3.210
C -0.486 0.423 2.090
H -1.737 -0.721 -2.299
C -2.360 1.559 -0.948
H 0.550 0.338 3.942
C -1.719 0.708 -0.082
H -2.847 1.149 -1.820
F 3.009 -3.565 1.493
C 4.242 -1.536 -1.673
N -0.145 0.036 -3.057
H -0.796 -3.034 0.877
H -2.902 3.593 -1.428
C -1.114 1.231 1.105
H 1.328 -4.600 1.254
F 2.556 -4.707 -0.306
H 0.416 1.181 -1.409
C 0.764 0.284 -1.919
N -0.357 -1.347 -0.347

### C#Cc1c(C(N)=O)c[nH]c1[C@H](C)[C@@H](O)CCO, C12H16N2O3

Rotational constants (GHz): 0.754, 0.351, 0.310

33
C#Cc1c(C(N)=O)c[nH]c1[C@H](C)[C@@H](O)CCO C12H16N2O3
H 1.616 -0.321 -1.567
H 2.501 -0.076 2.828
C 0.205 -1.685 -1.530
C 2.920 1.529 1.587
C -2.415 -0.621 0.787
H 4.049 0.692 3.042
N -0.004 2.000 -0.492
C 1.247 2.323 -0.072
H -3.421 -0.902 0.475
H -1.818 -1.526 0.866
H -2.488 1.241 -0.237
C -1.830 0.365 -0.215
H -2.964 -0.292 -1.880
H -0.468 0.538 -2.714
C -1.262 -1.561 -1.895
O 0.946 -0.642 -2.175
C 0.508 0.512 1.060
H -2.476 -0.179 1.780
H 0.462 -2.351 3.389
H 0.582 -2.653 -1.865
O 3.724 2.396 1.282
C 0.457 -0.589 1.955
H 1.798 3.158 -0.463
H 0.341 -1.626 -0.451
C 1.612 1.427 0.902
C -1.899 -0.192 -1.658
H -1.389 -1.782 -2.957
H -0.493 2.403 -1.275
O -1.400 0.763 -2.588
N 3.178 0.613 2.552
C -0.476 0.893 0.157
H -1.815 -2.325 -1.345
C 0.475 -1.528 2.718